Conformers of CNC[C@@H](C)O[C@@H]1CC[C@H](S(C)(=O)=O)OC[C@@H]1S (computed, gas phase, atoms numbered as in the SMILES, hydrogens last, ±0.4 kJ/mol)

conformer: shape | energy above the lowest (kJ/mol)
1: C1-N2-C3-C4 85°; N2-C3-C4-C5 70°; C3-C4-O6-C7 80°; C4-O6-C7-C8 -125°; C9-C10-S11-C12 178° | 0.00
2: C1-N2-C3-C4 -74°; N2-C3-C4-C5 176°; C3-C4-O6-C7 147°; C4-O6-C7-C8 -70°; C9-C10-S11-C12 -176° | 1.00
3: C1-N2-C3-C4 -79°; N2-C3-C4-C5 174°; C3-C4-O6-C7 87°; C4-O6-C7-C8 -123°; C9-C10-S11-C12 -69° | 5.56
4: C1-N2-C3-C4 -177°; N2-C3-C4-C5 66°; C3-C4-O6-C7 76°; C4-O6-C7-C8 -114°; C9-C10-S11-C12 -173° | 10.65
5: C1-N2-C3-C4 -60°; N2-C3-C4-C5 178°; C3-C4-O6-C7 -47°; C4-O6-C7-C8 -81°; C9-C10-S11-C12 -73° | 12.35